**Conformers, computed (gas phase, atoms numbered as in the SMILES, hydrogens last, machine-learned potential, ±0.1 kcal/mol)**

C#C/C=C\C=C/SC:

| conformer | shape | energy above the lowest (kcal/mol) |
| --- | --- | --- |
| 1 | C3-C4-C5-C6 176°; C5-C6-S7-C8 160° | 0.00 |
| 2 | C3-C4-C5-C6 179°; C5-C6-S7-C8 175° | 0.03 |
| 3 | C3-C4-C5-C6 -46°; C5-C6-S7-C8 -149° | 4.47 |

Cc1cc(NO)cc(S[C@H]2CCCSC2)c1S:

| conformer | shape | energy above the lowest (kcal/mol) |
| --- | --- | --- |
| 1 | C3-C4-N5-O6 32°; C4-N5-O6-H23 -124°; C7-C8-S9-C10 -76°; C8-S9-C10-C11 173°; C8-C16-S17-H34 1°; S9 on C10 equatorial | 0.00 |
| 2 | C3-C4-N5-O6 28°; C4-N5-O6-H23 -123°; C7-C8-S9-C10 -105°; C8-S9-C10-C11 68°; C8-C16-S17-H34 11°; S9 on C10 equatorial | 0.07 |
| 3 | C3-C4-N5-O6 31°; C4-N5-O6-H23 -124°; C7-C8-S9-C10 77°; C8-S9-C10-C11 66°; C8-C16-S17-H34 -1°; S9 on C10 equatorial | 0.66 |
| 4 | C3-C4-N5-O6 160°; C4-N5-O6-H23 122°; C7-C8-S9-C10 -84°; C8-S9-C10-C11 -58°; C8-C16-S17-H34 3°; S9 on C10 equatorial | 0.69 |
| 5 | C3-C4-N5-O6 32°; C4-N5-O6-H23 -124°; C7-C8-S9-C10 -84°; C8-S9-C10-C11 -56°; C8-C16-S17-H34 3°; S9 on C10 equatorial | 0.70 |